Proton affinities of COc1cncc(C(C)=O)c1, computed (gas phase, 298.15 K, ±0.5 kcal/mol)

| ion formed | atom | proton affinity (kcal/mol) |
| --- | --- | --- |
| COc1c[nH+]cc(C(C)=O)c1 | N | 221.9 |
| COc1cncc(C(C)=[OH+])c1 | O | 200.8 |
| C[OH+]c1cncc(C(C)=O)c1 | O | 179.0 |